Conformers (computed, gas phase, atoms numbered as in the SMILES, hydrogens last, ±0.1 kcal/mol)

CN[C@]1(C(=O)n2cnnn2)S[C@H](O)[C@@H](C(N)=O)C[C@H]1C(=O)OC:

{"conformer": "1", "shape": "C1-N2-C3-C4 -68°; N2-C3-C4-O5 -14°; C3-C4-N6-C7 175°; S11-C12-O13-H30 -29°; C12-C14-C15-N16 55°; hydrogen bond O13-H···N2 1.86 Å", "relative_energy_kcal_per_mol": 0.00}
{"conformer": "2", "shape": "C1-N2-C3-C4 162°; N2-C3-C4-O5 -11°; C3-C4-N6-C7 -166°; S11-C12-O13-H30 73°; C12-C14-C15-N16 -64°; hydrogen bond N16-H···O13 2.06 Å", "relative_energy_kcal_per_mol": 2.16}
{"conformer": "3", "shape": "C1-N2-C3-C4 161°; N2-C3-C4-O5 -20°; C3-C4-N6-C7 171°; S11-C12-O13-H30 51°; C12-C14-C15-N16 -47°; hydrogen bond N16-H···O13 2.11 Å", "relative_energy_kcal_per_mol": 2.35}
{"conformer": "4", "shape": "C1-N2-C3-C4 158°; N2-C3-C4-O5 -17°; C3-C4-N6-C7 175°; S11-C12-O13-H30 169°; C12-C14-C15-N16 -172°; hydrogen bond N2-H···O5 2.04 Å; hydrogen bond O13-H···O17 2.06 Å", "relative_energy_kcal_per_mol": 2.44}
{"conformer": "5", "shape": "C1-N2-C3-C4 -174°; N2-C3-C4-O5 146°; C3-C4-N6-C7 -13°; S11-C12-O13-H30 -63°; C12-C14-C15-N16 -5°; N2 on C3 equatorial; C4 on C3 axial; O13 on C12 equatorial; C15 on C14 equatorial; C20 on C19 equatorial; hydrogen bond N2-H···O21 2.20 Å; hydrogen bond N16-H···O13 2.04 Å", "relative_energy_kcal_per_mol": 2.50}

COC(=O)C/N=C\CN:

{"conformer": "1", "shape": "C1-O2-C3-O4 1°; O2-C3-C5-N6 -154°; C3-C5-N6-C7 -74°; N6-C7-C8-N9 121°; C7-C8-N9-H18 171°", "relative_energy_kcal_per_mol": 0.00}
{"conformer": "2", "shape": "C1-O2-C3-O4 1°; O2-C3-C5-N6 -154°; C3-C5-N6-C7 -73°; N6-C7-C8-N9 -143°; C7-C8-N9-H18 73°", "relative_energy_kcal_per_mol": 0.90}
{"conformer": "3", "shape": "C1-O2-C3-O4 -1°; O2-C3-C5-N6 155°; C3-C5-N6-C7 72°; N6-C7-C8-N9 136°; C7-C8-N9-H18 63°", "relative_energy_kcal_per_mol": 0.99}
{"conformer": "4", "shape": "C1-O2-C3-O4 -1°; O2-C3-C5-N6 151°; C3-C5-N6-C7 85°; N6-C7-C8-N9 69°; C7-C8-N9-H18 178°", "relative_energy_kcal_per_mol": 2.14}

C#C/C=C\C(=O)OCCO:

{"conformer": "1", "shape": "C3-C4-C5-O6 167°; C4-C5-O7-C8 174°; C5-O7-C8-C9 -175°; O7-C8-C9-O10 59°; C8-C9-O10-H18 -55°", "relative_energy_kcal_per_mol": 0.00}
{"conformer": "2", "shape": "C3-C4-C5-O6 153°; C4-C5-O7-C8 172°; C5-O7-C8-C9 -90°; O7-C8-C9-O10 -59°; C8-C9-O10-H18 54°", "relative_energy_kcal_per_mol": 0.64}
{"conformer": "3", "shape": "C3-C4-C5-O6 -3°; C4-C5-O7-C8 176°; C5-O7-C8-C9 73°; O7-C8-C9-O10 -94°; C8-C9-O10-H18 44°; hydrogen bond O10-H···O6 1.92 Å", "relative_energy_kcal_per_mol": 0.90}
{"conformer": "4", "shape": "C3-C4-C5-O6 178°; C4-C5-O7-C8 -176°; C5-O7-C8-C9 -73°; O7-C8-C9-O10 93°; C8-C9-O10-H18 -43°; hydrogen bond O10-H···O6 1.92 Å", "relative_energy_kcal_per_mol": 1.45}

O=C(O)c1cc(NO)c2cnccc2c1:

{"conformer": "1", "shape": "O1-C2-O3-H16 0°; O1-C2-C4-C5 1°; C5-C6-N7-O8 16°; C6-N7-O8-H19 -120°", "relative_energy_kcal_per_mol": 0.00}
{"conformer": "2", "shape": "O1-C2-O3-H16 0°; O1-C2-C4-C5 179°; C5-C6-N7-O8 -15°; C6-N7-O8-H19 121°", "relative_energy_kcal_per_mol": 0.20}
{"conformer": "3", "shape": "O1-C2-O3-H16 0°; O1-C2-C4-C5 0°; C5-C6-N7-O8 -115°; C6-N7-O8-H19 -132°", "relative_energy_kcal_per_mol": 1.46}
{"conformer": "4", "shape": "O1-C2-O3-H16 0°; O1-C2-C4-C5 -179°; C5-C6-N7-O8 -16°; C6-N7-O8-H19 -54°", "relative_energy_kcal_per_mol": 2.85}
{"conformer": "5", "shape": "O1-C2-O3-H16 0°; O1-C2-C4-C5 0°; C5-C6-N7-O8 -120°; C6-N7-O8-H19 52°", "relative_energy_kcal_per_mol": 3.22}